# Vibrations (computed, gas phase, harmonic)

## NCC1=CCC[C@@H]1C(F)(F)F, C7H10F3N

Frequencies (harmonic, cm-1): 52, 64, 113, 161, 180, 241, 247, 288, 322, 370, 443, 516, 547, 572, 617, 681, 732, 806, 835, 854, 887, 925, 948, 956, 1006, 1048, 1061, 1072, 1138, 1167, 1184, 1193, 1208, 1254, 1269, 1306, 1309, 1327, 1336, 1382, 1406, 1426, 1491, 1509, 1510, 1658, 1706, 3005, 3044, 3073, 3087, 3089, 3098, 3128, 3191, 3508, 3597
Zero-point energy: 4.596 eV
Entropy at 298.15 K (vibrations below 60 cm^-1 counted as 60): 422.6 J/(mol K)
Rotational constants (GHz): 1.366, 1.043, 0.741

## NCC1=CCC[C@@H]1[C@@H]1CO1, C8H13NO

Frequencies (harmonic, cm-1): 70, 81, 99, 156, 170, 251, 276, 295, 315, 432, 479, 531, 637, 661, 822, 834, 852, 856, 879, 904, 940, 946, 982, 1003, 1025, 1059, 1078, 1103, 1140, 1160, 1165, 1176, 1198, 1224, 1255, 1260, 1285, 1286, 1302, 1329, 1342, 1379, 1425, 1459, 1490, 1508, 1510, 1536, 1655, 1702, 2999, 3027, 3030, 3046, 3055, 3082, 3103, 3115, 3118, 3182, 3213, 3499, 3586
Zero-point energy: 5.491 eV
Entropy at 298.15 K (vibrations below 60 cm^-1 counted as 60): 410.9 J/(mol K)
Rotational constants (GHz): 1.614, 1.250, 0.768

## NCC1=CCC[C@@H]1[C@H]1CO1, C8H13NO

Frequencies (harmonic, cm-1): 78, 100, 112, 158, 172, 277, 278, 307, 351, 416, 460, 558, 638, 657, 813, 835, 847, 869, 884, 901, 918, 946, 967, 994, 1018, 1072, 1104, 1105, 1140, 1160, 1172, 1175, 1188, 1221, 1253, 1274, 1283, 1287, 1325, 1341, 1359, 1376, 1400, 1456, 1489, 1491, 1507, 1532, 1665, 1694, 3007, 3027, 3041, 3041, 3082, 3086, 3108, 3111, 3118, 3186, 3208, 3494, 3582
Zero-point energy: 5.500 eV
Entropy at 298.15 K (vibrations below 60 cm^-1 counted as 60): 405.4 J/(mol K)
Rotational constants (GHz): 1.697, 1.247, 0.783